Enthalpies of homolysis of CC(C)C1CC(N(C)C)OC1=O, computed (isolated molecules, 298.15 K, ±2 kJ/mol)

{"bond": "C-C", "radicals_formed": "[CH3] + C[CH]C1CC(N(C)C)OC1=O", "enthalpy_of_homolysis_kj_per_mol": 368.4}
{"bond": "C-C", "radicals_formed": "C[CH]C + CN(C)C1C[CH]C(=O)O1", "enthalpy_of_homolysis_kj_per_mol": 344.3}
{"bond": "C-N", "radicals_formed": "CC(C)C1C[CH]OC1=O + C[N]C", "enthalpy_of_homolysis_kj_per_mol": 347.7}
{"bond": "C-N", "radicals_formed": "C[N]C1CC(C(C)C)C(=O)O1 + [CH3]", "enthalpy_of_homolysis_kj_per_mol": 338.7}
{"bond": "C-H", "radicals_formed": "[CH2]C(C)C1CC(N(C)C)OC1=O + [H]", "enthalpy_of_homolysis_kj_per_mol": 425.7}
{"bond": "C-H", "radicals_formed": "C[C](C)C1CC(N(C)C)OC1=O + [H]", "enthalpy_of_homolysis_kj_per_mol": 404.9}
{"bond": "C-H", "radicals_formed": "CC(C)[C]1CC(N(C)C)OC1=O + [H]", "enthalpy_of_homolysis_kj_per_mol": 377.8}
{"bond": "C-H", "radicals_formed": "CC(C)C1[CH]C(N(C)C)OC1=O + [H]", "enthalpy_of_homolysis_kj_per_mol": 409.8}
{"bond": "C-H", "radicals_formed": "CC(C)C1C[C](N(C)C)OC1=O + [H]", "enthalpy_of_homolysis_kj_per_mol": 393.2}
{"bond": "C-H", "radicals_formed": "[CH2]N(C)C1CC(C(C)C)C(=O)O1 + [H]", "enthalpy_of_homolysis_kj_per_mol": 394.8}